Calculated geometry (isolated molecules, Å, at the energy minimum)

**O=C(O)CC[C@H](O)c1ccc(Cl)cc1, C10H11ClO3**

Rotational constants (GHz): 1.372, 0.264, 0.248

25
O=C(O)CC[C@H](O)c1ccc(Cl)cc1 C10H11ClO3
O 0.809 -3.461 -0.589
C -0.123 -3.045 0.057
O -0.606 -3.707 1.121
C -0.896 -1.784 -0.209
C -0.411 -1.023 -1.435
C 0.799 -0.120 -1.170
O 1.878 -0.834 -0.603
C 0.439 1.025 -0.252
C -0.356 2.066 -0.732
C -0.741 3.114 0.092
C -0.318 3.119 1.415
Cl -0.792 4.422 2.455
C 0.483 2.102 1.913
C 0.859 1.058 1.073
H -0.062 -4.498 1.224
H -1.940 -2.080 -0.319
H -0.852 -1.169 0.691
H -1.220 -0.397 -1.812
H -0.157 -1.732 -2.226
H 1.104 0.307 -2.133
H 1.826 -1.750 -0.896
H -0.676 2.066 -1.767
H -1.354 3.921 -0.281
H 0.810 2.131 2.942
H 1.497 0.268 1.442

**O=C(O)CC[C@H](O)c1ccncc1, C9H11NO3**

Rotational constants (GHz): 1.654, 0.439, 0.417

24
O=C(O)CC[C@H](O)c1ccncc1 C9H11NO3
O -0.917 1.993 -2.600
C -0.471 2.378 -1.545
O -0.811 3.563 -1.016
C 0.516 1.645 -0.681
C 0.980 0.324 -1.278
C 0.025 -0.847 -1.019
O -1.288 -0.570 -1.457
C -0.019 -1.197 0.448
C 1.076 -1.802 1.061
C 1.024 -2.080 2.419
N -0.028 -1.801 3.196
C -1.074 -1.230 2.597
C -1.122 -0.912 1.243
H -1.445 3.965 -1.623
H 1.357 2.323 -0.527
H 0.060 1.507 0.302
H 1.110 0.439 -2.355
H 1.953 0.062 -0.862
H 0.420 -1.717 -1.555
H -1.241 0.055 -2.189
H 1.958 -2.065 0.491
H 1.865 -2.552 2.911
H -1.923 -1.015 3.233
H -2.003 -0.465 0.809